## Reaction energies (computed, isolated molecules, 298.15 K, ±0.6 kcal/mol)

| reaction | type | ΔH (kcal/mol) |
| --- | --- | --- |
| CC(C)c1cccc(C(=O)OCCN)c1 + water, O -> CC(C)c1cccc(C(=O)O)c1 + ethanolamine, NCCO | hydrolysis of the C(=O)-O bond | 2.7 |
| CC=CC=[N+]=[N-] + hydrogen, [H][H] -> CCCC=[N+]=[N-] | hydrogenation of the C=C bond | -23.3 |